## Geometry, computed (isolated molecules, Å, at the energy minimum)

23
C10H10O2S
C -1.687 -2.338 -0.171
H 0.618 -1.087 -0.469
C 0.924 1.369 -1.588
C 0.079 -1.086 -1.412
H -2.667 -2.789 -0.120
C 0.780 1.074 0.891
C 0.468 0.158 3.153
C 0.011 0.302 -2.037
C -1.270 -1.718 -1.274
H -1.916 -1.646 -2.139
C -0.522 0.723 1.143
C -0.701 0.190 2.443
H -1.317 0.856 0.424
O 2.272 2.586 -0.064
O -0.703 0.492 -3.005
H 0.675 -1.661 -2.129
H -1.057 -2.411 0.707
H 0.620 -0.186 4.162
H 1.256 2.023 -2.387
C 1.324 1.647 -0.331
S 1.784 0.778 2.258
H -1.648 -0.141 2.836
H 2.677 2.863 -0.891
SMILES: C=CCC(=O)/C=C(/O)c1cccs1

28
C12H13ClO2
H -0.181 0.340 -1.600
H 2.060 3.368 -0.957
H 3.504 0.954 1.538
H 3.016 -0.464 0.606
C 0.332 -1.378 0.434
Cl -4.838 -0.589 -2.552
C 2.696 0.516 0.951
H 1.358 1.115 2.638
H -4.146 -2.400 -0.482
H 0.372 -2.381 0.866
H 1.180 -1.257 -0.236
C -0.952 -1.219 -0.343
H -2.317 0.681 -2.814
H 3.374 3.217 0.233
C -3.349 -0.834 -1.705
O -0.633 -0.369 2.423
O 2.203 0.877 -1.352
H -1.408 -0.718 1.971
H -2.008 -2.760 0.717
C -2.074 -1.990 -0.041
C -2.241 -0.060 -2.032
C 1.449 0.444 1.794
C 2.423 1.377 -0.268
C 2.382 2.865 -0.051
C -1.050 -0.254 -1.348
H 1.706 3.100 0.771
C 0.423 -0.378 1.554
C -3.278 -1.802 -0.715
SMILES: CC(=O)C/C=C(/O)Cc1ccc(Cl)cc1

22
C8H8N2O4
H 1.335 -1.840 0.347
H -0.309 -0.722 1.523
C -0.383 0.219 1.004
H -1.418 3.391 1.686
O -1.717 2.116 3.682
H 0.186 1.750 -1.959
H -0.308 -2.270 -0.166
O -1.159 0.026 3.570
N 1.487 -2.372 -2.735
N -1.285 1.141 3.086
O 1.413 -4.015 -1.169
O 0.504 -0.601 -1.097
H 1.295 -1.414 -2.952
C -0.122 1.643 -0.930
C -1.021 2.572 1.109
H -0.719 3.680 -0.701
C -0.884 1.324 1.682
H 1.856 -2.994 -3.430
C -0.000 0.393 -0.319
C -0.629 2.718 -0.220
C 0.653 -1.880 -0.504
C 1.224 -2.865 -1.507
SMILES: NC(=O)COc1cccc([N+](=O)[O-])c1